## Conformers of COCCCl, calculated (isolated molecules, atoms numbered as in the SMILES, hydrogens last, from a machine-learned potential, ±0.4 kJ/mol)

{"conformer": "1", "shape": "C1-O2-C3-C4 179°; O2-C3-C4-Cl5 180°", "energy_above_the_lowest_kj_per_mol": 0.00}
{"conformer": "2", "shape": "C1-O2-C3-C4 -176°; O2-C3-C4-Cl5 71°", "energy_above_the_lowest_kj_per_mol": 2.69}
{"conformer": "3", "shape": "C1-O2-C3-C4 -82°; O2-C3-C4-Cl5 -178°", "energy_above_the_lowest_kj_per_mol": 4.52}
{"conformer": "4", "shape": "C1-O2-C3-C4 -63°; O2-C3-C4-Cl5 -58°", "energy_above_the_lowest_kj_per_mol": 6.80}